Reaction enthalpies from bond strengths (calculated, isolated molecules, 298.15 K, bond dissociation enthalpies in kJ/mol, ±2 kJ/mol):

COC(=O)C(O)CB(O)O + [H][H] -> COC=O + OCCB(O)O
Broken: C-C in COC(=O)C(O)CB(O)O 382, H-H in [H][H] 435
Formed: C-H in COC=O 416, C-H in OCCB(O)O 398
ΔH = 817 - 814 = 3 kJ/mol

COC(=O)CC(C)O + [H][H] -> C + COC(=O)CCO
Broken: C-C in COC(=O)CC(C)O 365, H-H in [H][H] 435
Formed: C-H in C 438, C-H in COC(=O)CCO 397
ΔH = 800 - 835 = -35 kJ/mol

COC(=O)CC(O)C(C)=O + [H][H] -> CC(=O)C(O)CC(=O)O + C
Broken: O-C in COC(=O)CC(O)C(C)=O 374, H-H in [H][H] 435
Formed: O-H in CC(=O)C(O)CC(=O)O 464, C-H in C 438
ΔH = 809 - 902 = -93 kJ/mol

COC(=O)CC(O)C1CCC1 + CCl -> CC(O)C1CCC1 + COC(=O)CCl
Broken: C-C in COC(=O)CC(O)C1CCC1 355, C-Cl in CCl 350
Formed: C-C in CC(O)C1CCC1 362, C-Cl in COC(=O)CCl 319
ΔH = 705 - 681 = 24 kJ/mol

COC(=O)CC(O)CCO + N -> COC(=O)CN + OCCCO
Broken: C-C in COC(=O)CC(O)CCO 355, N-H in N 449
Formed: C-N in COC(=O)CN 345, C-H in OCCCO 391
ΔH = 804 - 736 = 68 kJ/mol

COC(=O)CC(O)c1ccc(C)cc1 + S -> CS + Cc1ccc(C(O)CC(=O)O)cc1
Broken: C-O in COC(=O)CC(O)c1ccc(C)cc1 375, S-H in S 380
Formed: C-S in CS 311, O-H in Cc1ccc(C(O)CC(=O)O)cc1 466
ΔH = 755 - 777 = -22 kJ/mol